Conformers (computed, isolated molecules, atoms numbered as in the SMILES, hydrogens last, ±0.4 kJ/mol):

CP(C)CC=C=C[N+](=O)[O-]

conformer,shape,relative energy (kJ/mol)
1,C1-P2-C4-C5 61°; P2-C4-C5-C6 -102°; C6-C7-N8-O9 4°,0.0
2,C1-P2-C4-C5 176°; P2-C4-C5-C6 -110°; C6-C7-N8-O9 -1°,3.6
3,C1-P2-C4-C5 56°; P2-C4-C5-C6 -103°; C6-C7-N8-O9 -179°,4.5
4,C1-P2-C4-C5 -169°; P2-C4-C5-C6 -105°; C6-C7-N8-O9 -1°,7.3
5,C1-P2-C4-C5 169°; P2-C4-C5-C6 110°; C6-C7-N8-O9 179°,9.4

CP(C)CC=C=Cc1ccc(Cl)cc1

conformer,shape,relative energy (kJ/mol)
1,C1-P2-C4-C5 82°; P2-C4-C5-C6 -106°; C6-C7-C8-C9 11°,0.0
2,C1-P2-C4-C5 175°; P2-C4-C5-C6 -112°; C6-C7-C8-C9 0°,0.8
3,C1-P2-C4-C5 -56°; P2-C4-C5-C6 101°; C6-C7-C8-C9 179°,1.4
4,C1-P2-C4-C5 170°; P2-C4-C5-C6 104°; C6-C7-C8-C9 6°,2.6

CP(C)CC=C=Cc1ccncc1

conformer,shape,relative energy (kJ/mol)
1,C1-P2-C4-C5 -179°; P2-C4-C5-C6 -105°; C6-C7-C8-C9 12°,0.0
2,C1-P2-C4-C5 -75°; P2-C4-C5-C6 108°; C6-C7-C8-C9 -5°,0.9
3,C1-P2-C4-C5 47°; P2-C4-C5-C6 102°; C6-C7-C8-C9 0°,1.5
4,C1-P2-C4-C5 69°; P2-C4-C5-C6 103°; C6-C7-C8-C9 6°,2.7
5,C1-P2-C4-C5 -171°; P2-C4-C5-C6 -106°; C6-C7-C8-C9 -5°,4.8

CS(=O)(=O)C=C=CCC1CCC1

conformer,shape,relative energy (kJ/mol)
1,C1-S2-C5-C6 106°; C6-C7-C8-C9 -113°; C7-C8-C9-C10 173°,0.0
2,C1-S2-C5-C6 -103°; C6-C7-C8-C9 -100°; C7-C8-C9-C10 174°,0.7
3,C1-S2-C5-C6 -10°; C6-C7-C8-C9 3°; C7-C8-C9-C10 71°,0.9
4,C1-S2-C5-C6 -109°; C6-C7-C8-C9 -113°; C7-C8-C9-C10 -67°,3.1
5,C1-S2-C5-C6 51°; C6-C7-C8-C9 -111°; C7-C8-C9-C10 168°,3.4

CS(=O)(=O)C=C=CCCN

conformer,shape,relative energy (kJ/mol)
1,C1-S2-C5-C6 -104°; C6-C7-C8-C9 19°; C7-C8-C9-N10 72°; C8-C9-N10-H20 -69°; hydrogen bond N10-H···O4 2.22 Å,0.0
2,C1-S2-C5-C6 110°; C6-C7-C8-C9 -100°; C7-C8-C9-N10 73°; C8-C9-N10-H20 177°; hydrogen bond N10-H···O4 2.22 Å,0.8
3,C1-S2-C5-C6 46°; C6-C7-C8-C9 -109°; C7-C8-C9-N10 52°; C8-C9-N10-H20 51°,3.3
4,C1-S2-C5-C6 -105°; C6-C7-C8-C9 6°; C7-C8-C9-N10 179°; C8-C9-N10-H20 173°,7.2
5,C1-S2-C5-C6 29°; C6-C7-C8-C9 123°; C7-C8-C9-N10 -64°; C8-C9-N10-H20 174°,10.4

CS(=O)(=O)C=C=CCc1ccc(C#N)cc1

conformer,shape,relative energy (kJ/mol)
1,C1-S2-C5-C6 -119°; C6-C7-C8-C9 -10°; C7-C8-C9-C10 107°,0.0
2,C1-S2-C5-C6 102°; C6-C7-C8-C9 -115°; C7-C8-C9-C10 58°,0.2
3,C1-S2-C5-C6 -112°; C6-C7-C8-C9 -3°; C7-C8-C9-C10 70°,1.0
4,C1-S2-C5-C6 -107°; C6-C7-C8-C9 -116°; C7-C8-C9-C10 71°,9.1